## Proton affinities of N#COc1nnco1 (computed, gas phase, 298.15 K, from a machine-learned potential, ±0.5 kcal/mol)

ion formed,atom,proton affinity (kcal/mol)
N#COc1n[nH+]co1,N,189.3
N#COc1[nH+]nco1,N,188.7
[NH+]#COc1nnco1,N,177.6
N#C[OH+]c1nnco1,O,118.1